Tautomers, calculated (gas phase, 298.15 K, from a machine-learned potential, ±0.03 eV)

tautomer A,tautomer B,ΔH (A to B) (eV),ΔG (A to B) (eV)
COC(=O)C1CCN(C#N)CC1,COC(O)=C1CCN(C#N)CC1,1.174,1.154
CC(=O)c1ccncc1SC1(CCO)CCCNC1,C=C(O)c1ccncc1SC1(CCO)CCCNC1,0.539,0.536